**Calculated electron affinities of radicals (isolated molecules, 298.15 K, from a machine-learned potential, ±0.5 kcal/mol)**

radical,anion,electron affinity (kcal/mol)
O=C1C=C(C(=O)O)C=C[N]1,O=C(O)c1cc[n-]c(=O)c1,70.9
[O]C(=O)c1cc[nH]c(=O)c1,O=C([O-])c1cc[nH]c(=O)c1,91.7